Geometry and vibrations of COCC(=O)O[C@H](C)Cc1ccco1, C10H14O4 (computed, gas phase, Å, at the energy minimum)

Harmonic vibrations (cm^-1): 17, 40, 55, 64, 108, 130, 140, 142, 204, 238, 254, 284, 314, 349, 398, 405, 478, 545, 594, 611, 642, 732, 742, 769, 822, 844, 877, 893, 904, 921, 946, 960, 989, 1026, 1046, 1049, 1092, 1119, 1169, 1178, 1182, 1184, 1228, 1234, 1244, 1248, 1291, 1320, 1335, 1376, 1390, 1415, 1424, 1434, 1466, 1478, 1487, 1496, 1497, 1508, 1521, 1551, 1643, 1810, 3004, 3007, 3049, 3066, 3082, 3090, 3106, 3122, 3130, 3139, 3151, 3255, 3267, 3291
Zero-point energy: 607.7 kJ/mol
Entropy at 298.15 K (vibrations below 60 cm^-1 counted as 60): 503.0 J/(mol K)
Rotational constants (GHz): 0.988, 0.499, 0.380

28
COCC(=O)O[C@H](C)Cc1ccco1
H -0.455 -1.238 1.976
H 0.820 1.732 -2.257
C -1.814 -1.428 -2.573
C -1.141 -2.010 -1.553
H 1.644 0.630 -1.158
H 1.069 -2.967 2.262
H 1.025 2.528 0.123
C -1.239 -0.124 -2.728
H 2.352 -1.829 1.772
H -0.474 0.038 3.197
O 1.122 -1.188 3.318
H -1.205 -2.973 -1.081
O -0.192 -1.168 -1.061
O -0.205 1.054 0.867
C -0.264 -0.015 -1.790
H -2.609 -1.869 -3.145
O 1.953 0.595 1.331
C 0.195 1.911 -0.222
H -1.837 2.123 -0.877
C 1.788 -2.222 2.617
H -0.774 3.462 -1.336
C -1.015 2.754 -0.544
C 0.779 0.422 1.525
H -1.509 0.629 -3.447
H 2.469 -2.689 3.322
C 0.174 -0.535 2.535
C 0.678 1.066 -1.406
H -1.333 3.310 0.335